# Proton affinities, computed (isolated molecules, 298.15 K, machine-learned potential, ±2 kJ/mol)

## C=CC(=O)C[N+](=O)[O-]

ion formed: atom, proton affinity (kJ/mol)
- C=CC(=[OH+])C[N+](=O)[O-]: O, 810.8

## C=CC(=O)C[Si](C)(C)C

- C=CC(=[OH+])C[Si](C)(C)C: O, 886.5

## C=CC(=O)Cc1ccc(C#N)cc1

- C=CC(=[OH+])Cc1ccc(C#N)cc1: O, 835.7
- C=CC(=O)Cc1ccc(C#[NH+])cc1: N, 827.7